Bond strengths (computed, isolated molecules, 298.15 K, ±0.5 kcal/mol)

O=S1(=O)CCC=C1CCO:

bond	radicals formed	bond dissociation enthalpy (kcal/mol)
C-C	[CH2]C1=CCCS1(=O)=O + [CH2]O	77.6
C-H	O=S1(=O)C[CH]C=C1CCO + hydrogen atom ([H])	85.7
C-H	O=S1(=O)CCC=C1[CH]CO + hydrogen atom ([H])	89.3
C-H	O=S1(=O)CCC=C1C[CH]O + hydrogen atom ([H])	95.5
C-O	[CH2]CC1=CCCS1(=O)=O + hydroxyl radical ([OH])	97.5
C-H	O=S1(=O)[CH]CC=C1CCO + hydrogen atom ([H])	100.2
O-H	[O]CCC1=CCCS1(=O)=O + hydrogen atom ([H])	107.3
C-H	O=S1(=O)CC[C]=C1CCO + hydrogen atom ([H])	112.2
C-C	O=S1(=O)[C]=CCC1 + [CH2]CO	112.7

CC(=O)COP(=O)(O)OP(=O)(O)O:

bond	radicals formed	bond dissociation enthalpy (kcal/mol)
C-H	CC(=O)[CH]OP(=O)(O)OP(=O)(O)O + hydrogen atom ([H])	89.5
C-C	methyl radical ([CH3]) + O=[C]COP(=O)(O)OP(=O)(O)O	90.1
C-C	acetyl radical (C[C]=O) + [CH2]OP(=O)(O)OP(=O)(O)O	91.0
C-O	[CH2]C(C)=O + [O]P(=O)(O)OP(=O)(O)O	95.5
C-H	[CH2]C(=O)COP(=O)(O)OP(=O)(O)O + hydrogen atom ([H])	96.8
O-H	CC(=O)COP(=O)(O)OP([O])(=O)O + hydrogen atom ([H])	119.7
O-P	CC(=O)C[O] + O=[P](O)OP(=O)(O)O	121.2
O-H	CC(=O)COP([O])(=O)OP(=O)(O)O + hydrogen atom ([H])	123.4
O-P	CC(=O)CO[P](=O)O + [O]P(=O)(O)O	127.2
O-P	CC(=O)COP([O])(=O)O + O=[P](O)O	127.3
O-P	CC(=O)CO[P](=O)OP(=O)(O)O + hydroxyl radical ([OH])	130.6
O-P	CC(=O)COP(=O)(O)O[P](=O)O + hydroxyl radical ([OH])	132.5